# Calculated enthalpies of isomers (gas phase, 298.15 K)

## C8H10F3N5O4S2 (±0.3 kcal/mol)

isomer: relative enthalpy (kcal/mol)
- O=S(=O)(N[C@H]1CC[C@H](OC(F)(F)F)[C@@H]1/C=N\O)c1nnns1: 0.0
- O=S(=O)(N[C@H]1CC[C@H](OC(F)(F)F)[C@H]1/C=N\O)c1nnns1: 0.4
- O=S(=O)(N[C@H]1CC[C@@H](OC(F)(F)F)[C@@H]1/C=N/O)c1nnns1: 0.4
- O=S(=O)(N[C@H]1CC[C@H](OC(F)(F)F)[C@@H]1/C=N/O)c1nnns1: 1.2

## C8H10O2S (±0.5 kcal/mol)

- CO[C@H](O)/C=C/c1cccs1: 20.1
- Cc1cccc(S(C)(=O)=O)c1: 0.0
- OCC[C@H]1O[C@H]1c1cccs1: 30.2
- C#C/C(=C/S(C)(=O)=O)C1CC1: 76.5

## C9H15NO4 (±0.6 kcal/mol)

- COC(=O)[C@H]1CCC[C@H](C(=O)OC)N1: 0.0
- C[C@H](CC1CCC1)OC(=O)C[N+](=O)[O-]: 79.4

## C12H11NO (±0.6 kcal/mol)

- N#Cc1ccc([C@H]2C=C(CO)C2)cc1: 37.9
- C=Cc1ccc2c(C(C)=O)c[nH]c2c1: 0.0

## C4H10N2O (±0.17 kcal/mol)

- CN(C)[C@H]1C[N@]1O: 0.0
- CN(C)[C@H]1C[N@@]1O: 1.7

## C9H19NS (±0.2 kcal/mol)

- CS[C@H]1CCC[C@H](N(C)C)C1: 0.7
- CS[C@H]1CCC[C@@H](N(C)C)C1: 0.0

## C11H12O (±0.2 kcal/mol)

- C(/C=C\C1CC1)=C/c1ccco1: 3.5
- C(=C/c1ccco1)/C=C/C1CC1: 1.6
- C(=C/C1CC1)/C=C/c1ccco1: 1.5
- C(/C=C/C1CC1)=C\c1ccco1: 0.0

## C5H11NO5 (±0.5 kcal/mol)

- COCC(OC)(OC)[N+](=O)[O-]: 12.1
- COC(CCO)(OC)[N+](=O)[O-]: 0.0